**Computed tautomeric equilibria (isolated molecules, 298.15 K, from a machine-learned potential, ±1.5 kJ/mol)**

tautomer A,tautomer B,ΔH (A to B) (kJ/mol),ΔG (A to B) (kJ/mol)
CSCC(C)C=CO,CSCC(C)CC=O,-41.1,-41.4
N#CC(C=CO)CCl,N#CC(CCl)CC=O,-38.0,-37.5
N#CCCC(F)C=CO,N#CCCC(F)CC=O,-31.4,-29.7
N#CCCCC=CO,N#CCCCCC=O,-37.7,-37.5
NC(O)=CCCC=O,NC(=O)CCCC=O,-94.9,-95.7
NC(O)=CCC=CO,NC(=O)CCCC=O,-137.6,-136.9
NC(=O)CCC=CO,NC(=O)CCCC=O,-17.9,-18.8
N=C(O)CCC=CO,NC(=O)CCCC=O,-87.9,-86.0
NC(C=CO)CCl,NC(CCl)CC=O,-29.2,-31.1